Distorted molecules: calculated positions (Å), relaxed positions (Å), forces (eV/Å, ±0.009) and work on the way back, half of force times distance (eV); atoms in the order of the SMILES, hydrogens last

O=CCC(=O)C[C@@H](O)c1ccncc1

25
positions, relaxed positions, forces, work
O -3.076 -1.815 0.256 -3.076 -1.815 0.256 -0.008 0.014 -0.015 0.000
C -3.692 -1.057 -0.451 -3.692 -1.057 -0.451 0.008 -0.020 0.019 0.000
C -3.056 -0.168 -1.494 -3.056 -0.168 -1.494 -0.011 0.010 0.002 0.000
C -1.573 -0.428 -1.633 -1.573 -0.428 -1.633 0.020 -0.025 -0.033 0.000
O -1.145 -1.050 -2.584 -1.145 -1.050 -2.584 -0.012 0.025 0.033 0.000
C -0.680 0.114 -0.547 -0.680 0.114 -0.547 0.001 0.027 -0.008 0.000
C 0.748 -0.418 -0.634 0.748 -0.418 -0.634 -0.078 -0.120 0.070 0.000
O 1.358 -0.027 -1.845 1.358 -0.027 -1.845 0.047 0.044 0.048 0.000
C 1.561 0.107 0.517 1.561 0.107 0.517 -0.673 -0.518 -0.698 0.000
C 2.530 1.087 0.344 2.530 1.087 0.344 -3.178 -2.596 -2.958 0.000
C 3.062 1.403 1.484 3.213 1.555 1.461 8.604 8.623 -1.151 1.318
N 3.000 1.124 2.706 3.000 1.124 2.706 -1.789 -2.282 3.008 0.000
C 2.070 0.177 2.858 2.070 0.177 2.858 -0.674 -0.903 1.273 0.000
C 1.334 -0.358 1.810 1.334 -0.358 1.810 -0.046 -0.050 0.074 0.000
H -4.788 -0.973 -0.369 -4.788 -0.973 -0.369 0.007 0.002 -0.002 0.000
H -3.551 -0.343 -2.450 -3.551 -0.343 -2.450 0.001 -0.003 -0.005 0.000
H -3.247 0.869 -1.202 -3.247 0.869 -1.202 0.000 -0.003 -0.004 0.000
H -0.664 1.205 -0.634 -0.664 1.205 -0.634 -0.010 -0.012 -0.004 0.000
H -1.129 -0.126 0.418 -1.129 -0.126 0.418 -0.002 -0.004 0.008 0.000
H 0.712 -1.511 -0.566 0.712 -1.511 -0.566 -0.013 -0.001 -0.011 0.000
H 0.840 -0.442 -2.542 0.840 -0.442 -2.542 -0.014 -0.007 -0.021 0.000
H 2.752 1.466 -0.641 2.752 1.466 -0.641 0.239 0.174 0.302 0.000
H 3.973 2.318 1.349 3.973 2.318 1.349 -2.352 -2.307 0.070 0.000
H 1.909 -0.173 3.870 1.909 -0.173 3.870 -0.085 -0.090 -0.010 0.000
H 0.602 -1.131 2.003 0.602 -1.131 2.003 0.018 0.019 0.011 0.000

Sum of the work: 1.318 eV. Energy above the relaxed shape: 1.450 eV

C/N=C(\CCOC)C(C)C

27
positions, relaxed positions, forces, work
C -2.307 -1.094 0.924 -2.320 -1.107 0.931 0.636 -0.200 0.509 -0.001
N -0.953 -0.673 1.313 -0.994 -0.673 1.326 -1.602 -0.101 0.870 0.038
C -0.027 -0.585 0.469 -0.050 -0.592 0.477 0.312 -0.355 -0.081 -0.003
C -0.173 -0.906 -0.996 -0.160 -0.895 -1.006 1.931 0.976 0.162 0.017
C -0.818 0.227 -1.712 -0.816 0.244 -1.763 0.243 1.301 -1.688 0.054
O 0.051 1.389 -1.616 0.003 1.386 -1.642 -1.043 0.315 -0.643 0.033
C -0.541 2.548 -2.301 -0.575 2.505 -2.273 -0.392 -1.975 1.884 0.076
C 1.316 -0.155 0.968 1.319 -0.155 0.949 1.458 0.841 -0.938 0.011
C 2.277 -1.358 1.013 2.241 -1.375 1.027 -2.494 -1.233 0.120 0.056
C 1.307 0.573 2.327 1.280 0.571 2.283 -1.695 0.404 -2.412 0.076
H -2.368 -1.539 -0.058 -2.395 -1.552 -0.064 -0.078 -0.178 -0.367 0.003
H -2.961 -0.226 0.945 -2.996 -0.252 0.975 -0.095 0.026 0.144 0.003
H -2.657 -1.837 1.657 -2.676 -1.831 1.661 0.060 0.418 -0.225 0.000
H -0.698 -1.790 -1.177 -0.732 -1.807 -1.178 -1.046 -1.378 -0.079 0.030
H 0.827 -1.079 -1.435 0.835 -1.053 -1.420 -0.352 0.245 0.163 0.003
H -0.939 -0.028 -2.796 -0.935 -0.021 -2.821 0.078 0.136 0.609 -0.007
H -1.823 0.462 -1.345 -1.811 0.456 -1.356 0.143 0.059 0.248 -0.001
H -1.484 2.771 -1.816 -1.534 2.763 -1.814 -0.363 0.062 0.088 0.009
H 0.085 3.385 -2.138 0.112 3.337 -2.156 0.886 0.565 -0.173 0.000
H -0.746 2.313 -3.317 -0.735 2.317 -3.340 0.164 -0.034 -1.004 0.012
H 1.715 0.525 0.165 1.708 0.522 0.183 -0.312 -0.315 0.744 0.008
H 3.245 -1.056 1.256 3.255 -1.070 1.286 1.522 0.384 0.490 0.012
H 2.298 -1.936 0.080 2.287 -1.919 0.083 0.040 0.313 0.078 0.003
H 1.858 -2.060 1.778 1.885 -2.061 1.796 0.648 0.459 -0.381 0.005
H 0.926 -0.086 3.043 0.903 -0.084 3.066 -0.484 -0.870 1.293 0.020
H 2.258 0.923 2.574 2.282 0.905 2.556 1.610 0.420 0.413 0.012
H 0.623 1.433 2.250 0.623 1.438 2.236 0.226 -0.285 0.175 -0.002

Sum of the work: 0.468 eV. Energy above the relaxed shape: 0.469 eV

C/N=C(\CC1CC1)c1ccccc1

28
positions, relaxed positions, forces, work
C 2.639 -0.304 1.657 2.639 -0.304 1.657 -0.005 0.008 0.015 0.000
N 1.204 -0.538 1.655 1.204 -0.538 1.655 0.028 -0.035 0.007 0.000
C 0.461 0.082 0.822 0.461 0.082 0.822 -0.023 0.058 0.031 0.000
C 0.939 1.073 -0.217 0.939 1.073 -0.217 -0.081 -0.203 0.247 0.000
C 0.770 0.554 -1.626 0.770 0.554 -1.626 -0.372 -0.200 1.280 0.000
C 1.664 1.113 -2.625 1.619 1.126 -2.722 -2.421 0.630 -5.236 0.313
C 1.858 -0.280 -2.239 1.858 -0.280 -2.239 0.648 -0.978 0.768 0.000
C -1.000 -0.214 0.868 -1.000 -0.214 0.868 0.008 -0.041 0.018 0.000
C -1.942 0.620 0.263 -1.942 0.620 0.263 -0.034 0.007 -0.006 0.000
C -3.302 0.329 0.334 -3.302 0.329 0.334 0.029 -0.005 0.005 0.000
C -3.737 -0.807 1.002 -3.737 -0.807 1.002 -0.011 0.000 -0.005 0.000
C -2.805 -1.650 1.603 -2.805 -1.650 1.603 0.020 0.000 0.005 0.000
C -1.452 -1.357 1.538 -1.452 -1.357 1.538 -0.006 0.025 -0.014 0.000
H 3.094 -0.962 2.391 3.094 -0.962 2.391 0.004 0.000 0.001 0.000
H 3.094 -0.510 0.686 3.094 -0.510 0.686 -0.003 -0.006 -0.007 0.000
H 2.878 0.726 1.932 2.878 0.726 1.932 -0.002 0.001 0.002 0.000
H 0.390 2.010 -0.099 0.390 2.010 -0.099 0.000 -0.010 -0.029 0.000
H 1.988 1.309 -0.050 1.988 1.309 -0.050 -0.016 -0.013 -0.007 0.000
H -0.240 0.280 -1.899 -0.240 0.280 -1.899 0.050 0.157 -0.121 0.000
H 2.344 1.878 -2.446 2.344 1.878 -2.446 1.119 0.937 0.737 0.000
H 1.175 1.260 -3.697 1.175 1.260 -3.697 1.100 -0.229 2.281 0.000
H 2.744 -0.459 -1.648 2.744 -0.459 -1.648 -0.076 -0.249 0.171 0.000
H 1.573 -1.094 -2.887 1.573 -1.094 -2.887 0.046 0.136 -0.142 0.000
H -1.628 1.511 -0.262 -1.628 1.511 -0.262 0.004 0.009 -0.006 0.000
H -4.016 0.991 -0.134 -4.016 0.991 -0.134 -0.008 0.008 -0.005 0.000
H -4.792 -1.037 1.053 -4.792 -1.037 1.053 -0.005 -0.002 0.003 0.000
H -3.136 -2.539 2.122 -3.136 -2.539 2.122 -0.004 0.001 -0.002 0.000
H -0.719 -1.998 2.004 -0.719 -1.998 2.004 0.009 -0.010 0.006 0.000

Sum of the work: 0.313 eV. Energy above the relaxed shape: 0.333 eV

C=CC(=N)CN

14
positions, relaxed positions, forces, work
C 1.937 -0.601 1.045 1.937 -0.601 1.045 -0.015 0.000 0.029 0.000
C 1.483 -0.717 -0.207 1.483 -0.717 -0.207 0.007 -0.008 -0.023 0.000
C 0.198 -0.196 -0.691 0.198 -0.196 -0.691 0.011 0.062 -0.057 0.000
N -0.074 -0.327 -1.931 -0.074 -0.327 -1.931 -0.003 -0.019 -0.034 0.000
C -0.730 0.477 0.303 -0.730 0.477 0.303 0.361 2.003 -2.670 0.000
N -2.010 0.802 -0.308 -2.010 0.802 -0.308 -0.066 0.034 -0.071 0.000
H 2.902 -0.998 1.323 2.902 -0.998 1.323 -0.013 0.005 -0.002 0.000
H 1.367 -0.111 1.822 1.367 -0.111 1.822 0.010 -0.002 -0.007 0.000
H 2.078 -1.208 -0.966 2.078 -1.208 -0.966 -0.001 0.001 0.000 0.000
H -0.981 0.110 -2.110 -0.981 0.110 -2.110 0.014 0.001 0.009 0.000
H -0.809 -0.112 1.116 -0.815 -0.163 1.187 -0.316 -2.099 2.881 0.157
H -0.257 1.404 0.635 -0.257 1.404 0.635 0.015 0.033 -0.066 0.000
H -2.480 1.529 0.210 -2.480 1.529 0.210 0.004 0.005 0.001 0.000
H -2.620 -0.004 -0.309 -2.620 -0.004 -0.309 -0.010 -0.014 0.010 0.000

Sum of the work: 0.157 eV. Energy above the relaxed shape: 0.143 eV